**Acidities of CON1CCC(c2ccccc2)CC1=O (calculated, gas phase, 298.15 K, from a machine-learned potential, ±0.03 eV)**

ion formed,atom,deprotonation enthalpy (eV)
CON1CCC(c2ccccc2)[CH-]C1=O,C,15.827